Geometry, computed (gas phase, Å, at the energy minimum)

49
C18H25N3O2S
C 1.6314 -0.1425 -2.4642
C 0.9801 -1.7297 4.3657
H -3.4686 0.7157 1.3327
O 1.7908 1.6191 -0.8874
H -1.4524 -0.7591 1.7949
N -0.0670 -1.4486 3.6176
O -1.8186 -1.3641 -2.9039
C -0.4535 0.9808 -1.3490
C 4.0645 -1.9264 1.3892
S 3.8050 -2.0556 4.1466
C -1.0812 -1.4090 -1.9508
C -1.0300 1.5974 -2.6283
H 4.5411 -0.2806 2.7159
C 1.7906 -1.5165 2.3047
C -3.5858 2.1582 -0.2249
H -1.9324 1.4387 0.9592
H -4.5018 1.7381 -0.6515
C 2.6505 -1.4257 1.0897
C 1.0615 0.8714 -1.5032
H -3.4916 3.7330 -1.6390
H -0.3970 2.4614 -2.8513
C 2.1719 -1.7802 3.5976
C -0.4691 -0.9400 1.3690
C -1.0722 -0.3518 -0.8460
H -2.6344 2.6942 -3.4618
C -2.8396 1.0386 0.5008
H -3.1583 -0.1886 -1.2538
H 2.6365 0.1583 -2.7454
H 4.0699 -3.0158 1.4464
H 0.8608 -1.8811 5.4250
H 2.6734 -0.3925 0.7344
H 1.6839 -1.1038 -1.9517
H 1.0137 -0.2651 -3.3522
H -1.9457 3.3837 -0.9189
H 4.7164 -1.6375 0.5636
C 4.6305 -1.3671 2.6884
H 2.2125 -2.0122 0.2833
H -0.9251 0.9055 -3.4644
C -2.4797 2.0841 -2.5706
H 5.6802 -1.6304 2.8041
H -2.7863 -1.1058 0.1680
H -3.1618 1.2406 -2.6726
H -0.5770 1.6933 -0.5333
C -2.5261 -0.1901 -0.3690
C -2.8433 2.9120 -1.3294
H -3.9040 2.8864 0.5244
N 0.4303 -1.3162 2.3568
H -0.3706 -2.2420 -1.8135
N -0.1224 -0.8324 0.1579

Structure: CC(=O)[C@H]1CCCCCC[C@]1(C=O)/N=C/n1ncc2c1CCCS2

49
C18H25N3O2S
H 4.6109 4.5637 -0.9271
H 2.8352 -0.4827 2.5815
H 1.0703 -2.6962 -1.0848
C 1.8640 3.0863 -2.7264
C -3.8401 -2.4723 0.4369
H -1.8878 -3.0772 1.0716
O 0.8068 0.9149 2.3260
N -0.0123 1.9495 -3.2845
H -5.0151 -1.0561 1.5097
C 3.6909 3.9905 -1.0237
C -3.0072 -0.7771 2.2222
H 2.4639 -1.1773 0.9970
C -0.0566 0.3095 -1.6148
C 1.7463 2.0427 -1.8412
H -3.9561 -0.3086 0.3553
H -2.2454 -0.8602 -0.6988
S 3.1117 4.3060 -2.7112
H -1.4305 -2.0742 -1.6514
C -1.6925 -0.0809 1.8213
H -0.5281 -1.8823 2.1105
H -2.3758 -3.7842 -0.4323
H 4.5846 2.1211 -1.5541
H 0.4868 3.6091 -4.4291
H 1.9422 -2.0291 2.4436
H -3.5129 -0.0975 2.9095
C -0.4708 -0.9586 1.5274
H 2.1243 1.8665 0.2426
C 3.9364 2.5092 -0.7671
H -4.2640 -3.2394 1.0886
C -4.0036 -1.1043 1.1032
C -2.3958 -2.8537 0.1349
C -1.6331 -1.7586 -0.6241
H 2.9586 4.3907 -0.3216
C 0.5619 -2.6219 -0.1049
N 0.5962 1.3803 -2.2068
H 4.4653 2.3951 0.1802
H -2.7878 -1.6766 2.8055
O 0.6487 -3.5010 0.7137
H 2.8748 0.6301 -0.7256
C -0.3025 -1.3696 0.0406
C 0.7503 2.9760 -3.5989
H -1.8720 0.6022 0.9859
H -4.4307 -2.4886 -0.4823
H -0.9978 0.1068 -2.1180
C 0.8145 -0.2463 1.9803
H -1.3997 0.5654 2.6461
N 0.4333 -0.2942 -0.6170
C 2.0960 -1.0411 2.0145
C 2.6442 1.6941 -0.7027

Structure: CC(=O)[C@H]1CCCCCC[C@@]1(C=O)/N=C/n1ncc2c1CCCS2

49
C18H25N3O2S
S -0.5468 5.2764 1.9207
H 0.5329 5.8271 -0.1457
H 2.3187 5.1965 2.2499
C -0.2770 -4.3194 -1.8723
C 0.8937 3.0451 1.0873
N 1.4049 -0.4781 0.1897
H 2.1951 3.7515 -0.4369
H 1.5074 -2.8785 -0.3565
H -0.1607 -0.9756 -2.9408
H 2.9398 5.7416 0.6961
H -0.6300 -5.1656 -2.4645
N -0.5512 1.3504 1.4582
H -2.8777 1.4974 -0.7257
H 0.6187 -4.7951 0.8958
C -1.2251 0.1896 -1.0779
N 0.6739 1.6912 1.0081
H 0.1068 -0.8678 2.5305
H 1.5223 -2.6898 1.3659
C 0.8522 -2.7461 0.5031
H 0.8866 6.9671 1.1585
C -2.6468 0.4383 -0.6571
H -1.5526 -1.8505 -0.6382
H -0.1448 -3.2100 -3.6924
C 2.1287 5.1929 1.1760
C 1.5429 0.7514 0.4380
O -1.6730 -1.5093 1.8310
C 0.2305 -1.3300 0.3653
C -0.0544 -3.9603 0.6838
H 0.8028 -4.4605 -1.7674
C 2.1315 3.7546 0.6543
C 0.8123 5.9114 0.9051
C -1.1183 2.4828 1.8282
H -1.8625 -3.7850 -0.5044
C -0.0132 -1.7294 -2.1679
H -3.3025 -0.1237 -1.3268
C -0.9455 -4.3753 -0.4921
O -0.5543 1.0454 -1.6176
H -2.8137 0.0604 0.3500
C -0.5558 -3.0580 -2.6915
C -0.5259 -1.1641 1.6768
H 1.0665 -1.7847 -2.0278
H 2.4882 1.2149 0.1762
C -0.2542 3.5841 1.6139
H -1.2659 -5.3996 -0.2946
C -0.6913 -1.2289 -0.8748
H -1.6395 -2.9664 -2.8202
H -2.1167 2.4799 2.2326
H 3.0191 3.2403 1.0263
H -0.6761 -3.8387 1.5717

Structure: CC(=O)[C@H]1CCCCCC[C@@]1(C=O)/N=C\n1ncc2c1CCCS2

27
C9H16O2
C 0.7631 0.8794 -0.2741
C -0.7848 1.3079 1.6054
C -0.7190 0.8212 0.1670
H -2.4070 -0.4751 0.4050
H 0.8009 0.8781 -1.3614
C 1.6464 -0.2552 0.2712
H 1.1687 1.8406 0.0500
H -0.8859 -1.2357 0.7447
C 0.7464 -2.1453 -1.2444
H -1.9685 -0.4776 -2.0170
H -1.9457 -2.0967 -1.3130
C 1.9441 -1.3600 -0.7420
O -0.1513 -1.3052 -1.9557
C -1.4167 -1.1368 -1.3464
C -1.3745 -0.5501 0.0539
C -0.8736 2.7989 1.8127
H -0.6969 3.0425 2.8556
H 2.6488 -2.0717 -0.3039
H 1.0852 -2.9215 -1.9336
H -1.8735 3.1304 1.5279
H -1.2683 1.5400 -0.4492
H 0.2336 -2.6437 -0.4173
H -0.1666 3.3268 1.1740
H 2.6036 0.1661 0.5812
H 1.2023 -0.6775 1.1757
H 2.4407 -0.9187 -1.6097
O -0.7516 0.5391 2.5432

Structure: CC(=O)[C@H]1CCCCOCC1

43
C16H23NO3
H -1.6176 -0.4090 -2.1122
C -1.1402 -1.5380 1.5633
H 1.5768 4.7768 2.4044
O 3.3020 -0.4240 0.5062
H 4.4045 1.1066 1.2187
N -0.5703 -0.1224 -0.3320
C 0.8585 1.8414 -0.0479
C 2.3863 3.3711 1.0060
H -0.1718 1.2202 -1.8100
H 3.3994 3.7330 1.1296
C -4.4160 -3.2782 -0.9973
C 4.1158 0.7022 0.2477
C -1.2676 -0.9968 -1.2631
H -1.3571 -3.2857 0.3266
O 1.4783 0.0311 -1.5674
H -4.0877 -4.1001 -0.3604
H 2.7273 -0.5384 -0.2595
C -0.0131 -0.8818 0.7856
C 1.3640 3.9631 1.7257
H 1.1188 -0.5575 -2.2359
H -0.7245 -2.1140 2.3905
C 2.1718 2.3152 0.1076
C -1.9702 -2.4419 0.6594
C -3.2109 -2.5498 -1.5375
H 4.1176 2.6118 -0.6803
C -2.4466 -1.6644 -0.5728
H 5.0303 0.4046 -0.2762
O -2.8659 -2.6730 -2.6941
C 0.3730 0.7434 -0.9892
C -0.1727 2.4603 0.6741
H -1.1787 2.0896 0.5401
H -3.1364 -0.8835 -0.2323
H 0.6817 -1.6560 0.4287
H -2.8186 -2.8533 1.2066
H 3.1996 1.4087 -1.5652
H -0.6141 -1.7905 -1.6606
C 0.0638 3.5035 1.5520
H -0.7576 3.9526 2.0921
H -4.9963 -3.6788 -1.8224
H -1.7772 -0.7586 1.9874
H 0.5578 -0.2059 1.4192
C 3.4135 1.7843 -0.5707
H -5.0296 -2.6183 -0.3848

Structure: CC(=O)[C@H]1CCCN([C@H](O)c2ccccc2CCO)C1

22
C7H13NO
H -0.1793 -0.0030 2.5592
H 1.8005 -0.0062 1.3308
H 0.5414 -1.3231 -1.0459
H 0.2211 2.4210 -1.0972
H 1.9824 2.6640 -1.0325
H -1.2870 0.6491 -2.0632
C -1.6770 -0.0237 -1.2997
H -1.4844 -1.8850 0.5580
C 1.1571 2.0577 -0.6726
C 1.1104 -0.7759 0.9874
H 1.0555 2.1358 0.4085
C 1.3656 0.6281 -1.0960
H -0.1036 -1.7632 2.5357
H 1.6663 -1.7085 0.9361
C -0.1217 -0.8740 1.9096
H -2.6812 0.3043 -1.0374
H -1.7388 -1.0329 -1.7333
C 0.5302 -0.4310 -0.4029
N -0.8297 0.0096 -0.1250
C -1.2940 -0.8684 0.9403
O 2.1855 0.3145 -1.9318
H -2.2193 -0.4891 1.3719

Structure: CC(=O)[C@H]1CCCN1C